Calculated conformers of C[C@H]([C@@H]1[C@H](C(=O)O)CNC[C@@H]1OC(F)(F)F)[C@H]1CCCCS1 (gas phase, atoms numbered as in the SMILES, hydrogens last, ±0.1 kcal/mol):

conformer: shape, relative energy (kcal/mol)
- 1: C1-C2-C3-C4 76°; C3-C4-C5-O6 -119°; C4-C5-O7-H29 -179°; C10-C11-O12-C13 104°; C11-O12-C13-F14 -179°; C2 on C3 axial; C5 on C4 equatorial; O12 on C11 equatorial; C2 on C17 equatorial, 0.00
- 2: C1-C2-C3-C4 -73°; C3-C4-C5-O6 -33°; C4-C5-O7-H29 175°; C10-C11-O12-C13 100°; C11-O12-C13-F14 -58°, 3.50
- 3: C1-C2-C3-C4 -174°; C3-C4-C5-O6 5°; C4-C5-O7-H29 -176°; C10-C11-O12-C13 80°; C11-O12-C13-F14 175°, 4.48
- 4: C1-C2-C3-C4 63°; C3-C4-C5-O6 -72°; C4-C5-O7-H29 176°; C10-C11-O12-C13 58°; C11-O12-C13-F14 160°, 5.28
- 5: C1-C2-C3-C4 54°; C3-C4-C5-O6 -117°; C4-C5-O7-H29 180°; C10-C11-O12-C13 116°; C11-O12-C13-F14 61°, 6.51